Enthalpies of homolysis of CS(=O)CC(N)=S, calculated (isolated molecules, 298.15 K, from a machine-learned potential, ±0.4 kcal/mol):

bond,radicals formed,enthalpy of homolysis (kcal/mol)
C-S,C[S]=O + [CH2]C(N)=S,48.7
C-S,[CH3] (methyl radical) + NC(=S)C[S]=O,57.6
C-C,[CH2]S(C)=O + N[C]=S,89.1
C-H,CS(=O)[CH]C(N)=S + [H] (hydrogen atom),92.3
N-H,CS(=O)CC([NH])=S + [H] (hydrogen atom),101.3
C-H,[CH2]S(=O)CC(N)=S + [H] (hydrogen atom),102.2
C-N,CS(=O)C[C]=S + [NH2] (amino radical),102.7